**Geometry of C=C=COC(F)(F)F, C4H3F3O, calculated (gas phase, Å, at the energy minimum)**

Rotational constants (GHz): 5.203, 1.053, 1.040

11
C=C=COC(F)(F)F C4H3F3O
C -1.373 -1.785 1.458
C -0.596 -1.069 0.691
C 0.203 -0.398 -0.092
O -0.207 0.824 -0.626
C 0.793 1.625 -1.039
F 1.635 1.935 -0.053
F 1.523 1.063 -2.007
F 0.258 2.733 -1.506
H -1.338 -1.685 2.534
H -2.074 -2.493 1.036
H 1.176 -0.751 -0.397